# Calculated conformers (gas phase, atoms numbered as in the SMILES, hydrogens last, ±0.4 kJ/mol)

## C=C[C@H](Cl)C[C@@H](C=C)C(C)(C)C

conformer,shape,relative energy (kJ/mol)
1,C1-C2-C3-Cl4 -119°; C2-C3-C5-C6 -177°; C3-C5-C6-C7 63°; C5-C6-C7-C8 -114°; C5-C6-C9-C10 -179°,0.00
2,C1-C2-C3-Cl4 5°; C2-C3-C5-C6 -172°; C3-C5-C6-C7 65°; C5-C6-C7-C8 -113°; C5-C6-C9-C10 -58°,2.76
3,C1-C2-C3-Cl4 123°; C2-C3-C5-C6 -176°; C3-C5-C6-C7 61°; C5-C6-C7-C8 -114°; C5-C6-C9-C10 63°,3.23
4,C1-C2-C3-Cl4 4°; C2-C3-C5-C6 -170°; C3-C5-C6-C7 65°; C5-C6-C7-C8 25°; C5-C6-C9-C10 65°,8.40
5,C1-C2-C3-Cl4 -117°; C2-C3-C5-C6 -67°; C3-C5-C6-C7 128°; C5-C6-C7-C8 -118°; C5-C6-C9-C10 174°,9.46

## C=C[C@H](Cc1ccccc1)C[C@@H](Cl)C=C

conformer,shape,relative energy (kJ/mol)
1,C1-C2-C3-C4 -119°; C2-C3-C4-C5 173°; C3-C4-C5-C6 106°; C2-C3-C11-C12 -65°; C3-C11-C12-Cl13 174°,0.00
2,C1-C2-C3-C4 -114°; C2-C3-C4-C5 63°; C3-C4-C5-C6 76°; C2-C3-C11-C12 -63°; C3-C11-C12-Cl13 173°,1.67
3,C1-C2-C3-C4 -122°; C2-C3-C4-C5 169°; C3-C4-C5-C6 -77°; C2-C3-C11-C12 -73°; C3-C11-C12-Cl13 163°,3.78
4,C1-C2-C3-C4 12°; C2-C3-C4-C5 170°; C3-C4-C5-C6 106°; C2-C3-C11-C12 -61°; C3-C11-C12-Cl13 179°,6.56
5,C1-C2-C3-C4 -116°; C2-C3-C4-C5 62°; C3-C4-C5-C6 72°; C2-C3-C11-C12 -66°; C3-C11-C12-Cl13 165°,8.46

## C=C[C@H](Cl)C[C@@H](C=C)S(C)(=O)=O

conformer,shape,relative energy (kJ/mol)
1,C1-C2-C3-Cl4 -118°; C2-C3-C5-C6 -179°; C3-C5-C6-C7 61°; C5-C6-C7-C8 -118°; C5-C6-S9-C10 173°,0.00
2,C1-C2-C3-Cl4 -125°; C2-C3-C5-C6 -59°; C3-C5-C6-C7 165°; C5-C6-C7-C8 -122°; C5-C6-S9-C10 179°,3.94
3,C1-C2-C3-Cl4 -118°; C2-C3-C5-C6 -177°; C3-C5-C6-C7 62°; C5-C6-C7-C8 -135°; C5-C6-S9-C10 -73°,10.33
4,C1-C2-C3-Cl4 121°; C2-C3-C5-C6 -177°; C3-C5-C6-C7 68°; C5-C6-C7-C8 14°; C5-C6-S9-C10 -66°,12.46

## C=C[C@H](Cl)C[C@@H](C=C)SC

conformer,shape,relative energy (kJ/mol)
1,C1-C2-C3-Cl4 -118°; C2-C3-C5-C6 -177°; C3-C5-C6-C7 61°; C5-C6-C7-C8 -125°; C5-C6-S9-C10 171°,0.00
2,C1-C2-C3-Cl4 -122°; C2-C3-C5-C6 -60°; C3-C5-C6-C7 176°; C5-C6-C7-C8 -126°; C5-C6-S9-C10 170°,0.95
3,C1-C2-C3-Cl4 3°; C2-C3-C5-C6 -172°; C3-C5-C6-C7 62°; C5-C6-C7-C8 -125°; C5-C6-S9-C10 171°,2.91
4,C1-C2-C3-Cl4 124°; C2-C3-C5-C6 -177°; C3-C5-C6-C7 60°; C5-C6-C7-C8 -125°; C5-C6-S9-C10 171°,2.93
5,C1-C2-C3-Cl4 -118°; C2-C3-C5-C6 -175°; C3-C5-C6-C7 67°; C5-C6-C7-C8 18°; C5-C6-S9-C10 -64°,6.36

## C=C[C@H](Cl)C[C@H](C=C)[Si](C)(C)C

conformer,shape,relative energy (kJ/mol)
1,C1-C2-C3-Cl4 -122°; C2-C3-C5-C6 -67°; C3-C5-C6-C7 -63°; C5-C6-C7-C8 132°; C5-C6-Si9-C10 -55°,0.00
2,C1-C2-C3-Cl4 115°; C2-C3-C5-C6 -73°; C3-C5-C6-C7 -67°; C5-C6-C7-C8 132°; C5-C6-Si9-C10 -177°,6.70
3,C1-C2-C3-Cl4 -118°; C2-C3-C5-C6 179°; C3-C5-C6-C7 -176°; C5-C6-C7-C8 -17°; C5-C6-Si9-C10 160°,7.66
4,C1-C2-C3-Cl4 9°; C2-C3-C5-C6 -60°; C3-C5-C6-C7 -63°; C5-C6-C7-C8 -23°; C5-C6-Si9-C10 177°,8.50
5,C1-C2-C3-Cl4 -122°; C2-C3-C5-C6 59°; C3-C5-C6-C7 -76°; C5-C6-C7-C8 142°; C5-C6-Si9-C10 -56°,8.87

## C=C[C@H](Cl)C[C@@H](C=C)[Si](C)(C)C

conformer,shape,relative energy (kJ/mol)
1,C1-C2-C3-Cl4 -120°; C2-C3-C5-C6 -175°; C3-C5-C6-C7 62°; C5-C6-C7-C8 -128°; C5-C6-Si9-C10 57°,0.00
2,C1-C2-C3-Cl4 123°; C2-C3-C5-C6 -175°; C3-C5-C6-C7 62°; C5-C6-C7-C8 -129°; C5-C6-Si9-C10 54°,3.44
3,C1-C2-C3-Cl4 4°; C2-C3-C5-C6 -171°; C3-C5-C6-C7 66°; C5-C6-C7-C8 23°; C5-C6-Si9-C10 -58°,4.34
4,C1-C2-C3-Cl4 -115°; C2-C3-C5-C6 -65°; C3-C5-C6-C7 168°; C5-C6-C7-C8 19°; C5-C6-Si9-C10 -162°,7.52